**Computed bond lengths and angles (gas phase, atoms numbered as in the SMILES, hydrogens last)**

**C#CC(=O)/C=C/[C@@H](O)Oc1ccccc1**

bond     length (Å)
C1#C2    1.206
C2-C3    1.459
C3=O4    1.215
C3-C5    1.475
C5=C6    1.335
C6-C7    1.498
C7-O8    1.404
C7-O9    1.400
O9-C10   1.375
C10:C11  1.391
C11:C12  1.394
C12:C13  1.387
C13:C14  1.393
C14:C15  1.386
C15:C10  1.392

angle        value (degrees)
C1-C2-C3     179.3
C2-C3-O4     120.6
C2-C3-C5     117.8
O4-C3-C5     121.7
C3-C5-C6     122.8
C5-C6-C7     124.9
C6-C7-O8     110.5
C6-C7-O9     108.5
O8-C7-O9     112.6
C7-O9-C10    117.6
O9-C10-C11   124.1
O9-C10-C15   115.3
C11-C10-C15  120.6
C10-C11-C12  118.9

**C#CC(=O)/C=C/[C@@H](O)c1ccncc1**

bond     length (Å)
C1#C2    1.206
C2-C3    1.458
C3=O4    1.215
C3-C5    1.475
C5=C6    1.336
C6-C7    1.501
C7-O8    1.418
C7-C9    1.508
C9:C10   1.391
C10:C11  1.388
C11:N12  1.336
N12:C13  1.334
C13:C14  1.391
C14:C9   1.388

angle        value (degrees)
C1-C2-C3     179.7
C2-C3-O4     120.9
C2-C3-C5     117.5
O4-C3-C5     121.6
C3-C5-C6     123.5
C5-C6-C7     123.6
C6-C7-O8     110.3
C6-C7-C9     109.7
O8-C7-C9     108.3
C7-C9-C10    120.0
C7-C9-C14    121.9
C10-C9-C14   118.0
C9-C10-C11   118.9
C10-C11-N12  123.8